## Enthalpies of homolysis of CC=CCS, calculated (isolated molecules, 298.15 K, ±0.4 kcal/mol)

| bond | radicals formed | enthalpy of homolysis (kcal/mol) |
| --- | --- | --- |
| C-C | [CH3] (methyl radical) + [CH]=CCS | 102.0 |
| C-C | [CH]=CC + [CH2]S | 95.3 |
| C-S | [CH2]C=CC + [SH] (sulfanyl radical) | 60.4 |
| C-H | [CH2]C=CCS + [H] (hydrogen atom) | 87.0 |
| C-H | C[C]=CCS + [H] (hydrogen atom) | 108.4 |
| C-H | CC=[C]CS + [H] (hydrogen atom) | 108.5 |
| C-H | CC=C[CH]S + [H] (hydrogen atom) | 82.4 |
| S-H | CC=CC[S] + [H] (hydrogen atom) | 87.6 |